**Geometry, computed (isolated molecules, Å, at the energy minimum)**

26
C11H9N3O2S
C 2.704 0.210 0.660
C -2.440 -1.457 -0.394
C -2.268 0.931 -0.741
H -1.984 -2.394 -0.126
H -5.420 -0.142 -1.369
C -4.376 -0.179 -1.096
H -4.052 1.930 -1.359
C -3.608 0.982 -1.091
N 3.372 2.480 0.479
H -4.371 -2.294 -0.748
C 4.192 -1.279 1.294
C 0.474 -1.259 0.323
C -1.678 -0.288 -0.391
O 1.231 1.983 -0.020
C -3.784 -1.386 -0.747
C 1.900 -0.912 0.634
H 5.144 -1.678 1.608
H 3.215 3.449 0.277
N 4.007 -0.014 1.038
N -0.315 -0.238 -0.054
C 2.349 1.623 0.339
O 0.142 -2.433 0.436
H 4.269 2.134 0.770
H -1.667 1.831 -0.736
H 0.136 0.680 -0.092
S 2.826 -2.279 1.102

Structure: NC(=O)c1ncsc1C(=O)Nc1ccccc1

30
C8H12FN5O4
H 2.731 2.432 0.359
C 0.588 0.501 0.491
H 2.437 1.381 -1.684
H -3.020 0.970 0.771
C -1.760 -1.669 -0.348
H -0.737 -4.544 -1.582
F -0.484 2.548 0.811
H 0.713 -0.259 -1.538
C 1.498 1.801 -1.333
C 0.763 1.949 0.990
H -0.517 0.981 -1.271
N -1.331 -3.779 -1.325
O 1.798 -0.531 2.209
H 1.108 2.443 -2.119
C -0.804 -2.746 -0.646
C -1.580 -0.534 0.409
N 1.734 -0.295 0.799
O -0.589 -0.054 1.155
N -2.771 0.093 0.345
H -2.297 -3.755 -1.600
C 0.496 0.671 -1.017
O 1.103 2.110 2.305
H 1.422 1.258 2.636
O 0.370 -2.689 -0.296
H 1.520 3.636 -0.089
N -3.043 -1.665 -0.815
N -3.656 -0.601 -0.394
H 1.603 -1.209 0.369
C 1.720 2.570 -0.014
H 0.987 -1.014 2.421

Structure: NC(=O)c1nn[nH]c1O[C@@]1(NO)CCC[C@@]1(O)F

30
C8H12FN5O4
N -2.317 2.385 -1.491
H -2.842 -0.061 -4.293
N 1.086 0.956 1.276
H 2.724 -1.288 2.458
N -2.730 0.549 -3.505
C 0.446 -0.261 0.870
C 2.510 -1.369 0.295
C 2.094 -1.789 1.725
F 1.518 0.250 -1.207
H 1.060 1.635 0.523
H -1.214 2.439 1.386
H 1.042 1.640 3.045
H -0.055 -2.165 1.632
H 3.266 -0.589 0.316
C -1.914 1.090 -1.354
C -2.069 0.098 -2.426
O -1.637 -1.046 -2.329
H -0.270 -1.485 -1.347
O 0.591 -1.798 -0.994
C -1.395 0.935 -0.088
O -0.969 -0.136 0.589
N -1.517 2.161 0.464
C 1.246 -0.813 -0.336
H 0.380 -1.011 2.896
O 0.371 1.548 2.365
H 2.870 -2.197 -0.309
C 0.625 -1.359 1.896
H -3.033 1.506 -3.539
N -2.069 3.035 -0.395
H 2.202 -2.859 1.877

Structure: NC(=O)c1nn[nH]c1O[C@@]1(NO)CCC[C@]1(O)F

28
C11H6BrF3N6O
C 2.035 -1.436 2.579
C -0.043 0.294 1.907
C -1.629 2.597 -1.853
H -0.092 0.787 3.990
Br -1.776 -2.472 -4.984
C 0.376 0.186 3.225
C -1.699 1.283 -2.580
N -2.208 0.175 -4.534
N -0.920 0.005 -0.635
C 1.640 -1.326 1.252
F 4.022 -2.536 1.967
H 1.737 -0.764 4.592
N -2.164 1.296 -3.819
H -2.600 3.467 -3.422
H -2.162 4.533 -2.108
C -1.751 -0.920 -3.939
N -2.233 3.613 -2.499
C 0.588 -0.479 0.933
F 2.638 -3.619 3.206
N -1.290 -1.045 -2.697
H 2.129 -1.887 0.469
H -0.823 0.981 1.612
F 3.787 -2.005 4.043
C -1.267 0.075 -2.001
C 3.126 -2.398 2.949
C 1.408 -0.685 3.567
N 0.241 -0.410 -0.445
O -1.068 2.690 -0.777

Structure: NC(=O)c1nnc(Br)nc1/N=N/c1cccc(C(F)(F)F)c1